**Bond strengths, calculated (isolated molecules, 298.15 K, machine-learned potential, ±2 kJ/mol)**

C#Cc1cc(O)cc([N+](=O)[O-])c1

| bond | radicals formed | bond dissociation enthalpy (kJ/mol) |
| --- | --- | --- |
| C-N | C#Cc1c[c]cc(O)c1 + O=[N+][O-] | 304 |
| O-H | C#Cc1cc([O])cc([N+](=O)[O-])c1 + [H] | 381 |
| C-O | C#Cc1c[c]cc([N+](=O)[O-])c1 + [OH] | 469 |
| C-H | C#Cc1[c]c(O)cc([N+](=O)[O-])c1 + [H] | 483 |
| C-H | C#Cc1cc(O)[c]c([N+](=O)[O-])c1 + [H] | 488 |
| C-H | C#Cc1[c]c([N+](=O)[O-])cc(O)c1 + [H] | 493 |
| C-H | [C]#Cc1cc(O)cc([N+](=O)[O-])c1 + [H] | 555 |
| C-C | [C]#C + O=[N+]([O-])c1c[c]cc(O)c1 | 583 |

C#Cc1cc(OC(C)=O)cc(N(C)C)c1

| bond | radicals formed | bond dissociation enthalpy (kJ/mol) |
| --- | --- | --- |
| C-N | C#Cc1cc([N]C)cc(OC(C)=O)c1 + [CH3] | 297 |
| C-O | C#Cc1cc([O])cc(N(C)C)c1 + C[C]=O | 319 |
| C-H | C#Cc1cc(OC(C)=O)cc(N([CH2])C)c1 + [H] | 378 |
| C-C | C#Cc1cc(O[C]=O)cc(N(C)C)c1 + [CH3] | 388 |
| C-N | C#Cc1c[c]cc(OC(C)=O)c1 + C[N]C | 400 |
| C-H | C#Cc1cc(OC([CH2])=O)cc(N(C)C)c1 + [H] | 412 |
| C-O | C#Cc1c[c]cc(N(C)C)c1 + CC([O])=O | 418 |
| C-H | C#Cc1cc(OC(C)=O)[c]c(N(C)C)c1 + [H] | 467 |
| C-H | C#Cc1[c]c(N(C)C)cc(OC(C)=O)c1 + [H] | 474 |
| C-H | C#Cc1[c]c(OC(C)=O)cc(N(C)C)c1 + [H] | 486 |
| C-H | [C]#Cc1cc(OC(C)=O)cc(N(C)C)c1 + [H] | 545 |
| C-C | [C]#C + CC(=O)Oc1c[c]cc(N(C)C)c1 | 584 |